# Calculated reaction enthalpies from bond strengths (isolated molecules, 298.15 K, bond dissociation enthalpies in kcal/mol, from a machine-learned potential, ±0.5 kcal/mol)

[N-]=[N+]=NC=CC(F)F + chlorine, ClCl -> [N-]=[N+]=NC=CC(F)(F)Cl + hydrogen chloride, Cl
Broken: C-H in [N-]=[N+]=NC=CC(F)F 88.2, Cl-Cl in chlorine, ClCl 57.8
Formed: C-Cl in [N-]=[N+]=NC=CC(F)(F)Cl 72.2, H-Cl in hydrogen chloride, Cl 103.0
ΔH = 146.0 - 175.2 = -29.2 kcal/mol